# Enthalpies of homolysis (computed, gas phase, 298.15 K, machine-learned potential, ±0.03 eV)

## CSc1cccc(C(=O)NCOC(C)=O)c1

bond	radicals formed	enthalpy of homolysis (eV)
C-S	[CH3] + CC(=O)OCNC(=O)c1cccc([S])c1	2.993
C-O	[CH2]NC(=O)c1cccc(SC)c1 + CC([O])=O	3.721
C-S	C[S] + CC(=O)OCNC(=O)c1c[c]ccc1	3.773
C-H	[CH2]Sc1cccc(C(=O)NCOC(C)=O)c1 + [H]	4.099
C-C	CSc1cccc(C(=O)NCO[C]=O)c1 + [CH3]	4.124
C-N	CSc1cccc(C([NH])=O)c1 + [CH2]OC(C)=O	4.251
C-H	[CH2]C(=O)OCNC(=O)c1cccc(SC)c1 + [H]	4.271
C-N	CSc1cccc([C]=O)c1 + CC(=O)OC[NH]	4.278
C-H	CSc1cccc(C(=O)N[CH]OC(C)=O)c1 + [H]	4.290
C-O	CSc1cccc(C(=O)NC[O])c1 + C[C]=O	4.385
C-C	CSc1c[c]ccc1 + CC(=O)OCN[C]=O	4.436
N-H	CSc1cccc(C(=O)[N]COC(C)=O)c1 + [H]	4.733
C-H	CSc1cc[c]c(C(=O)NCOC(C)=O)c1 + [H]	4.847
C-H	CSc1c[c]cc(C(=O)NCOC(C)=O)c1 + [H]	4.896
C-H	CSc1[c]ccc(C(=O)NCOC(C)=O)c1 + [H]	4.922
C-H	CSc1[c]c(C(=O)NCOC(C)=O)ccc1 + [H]	4.956

## CSc1cccc(C(=O)NCS)c1

bond	radicals formed	enthalpy of homolysis (eV)
C-S	[CH3] + O=C(NCS)c1cccc([S])c1	2.961
C-S	[CH2]NC(=O)c1cccc(SC)c1 + [SH]	2.983
C-S	C[S] + O=C(NCS)c1c[c]ccc1	3.775
S-H	CSc1cccc(C(=O)NC[S])c1 + [H]	3.839
C-N	CSc1cccc(C([NH])=O)c1 + [CH2]S	3.873
C-H	CSc1cccc(C(=O)N[CH]S)c1 + [H]	3.982
C-H	[CH2]Sc1cccc(C(=O)NCS)c1 + [H]	4.107
C-N	CSc1cccc([C]=O)c1 + [NH]CS	4.187
C-C	CSc1c[c]ccc1 + O=[C]NCS	4.459
N-H	CSc1cccc(C(=O)[N]CS)c1 + [H]	4.599
C-H	CSc1cc[c]c(C(=O)NCS)c1 + [H]	4.847
C-H	CSc1[c]c(C(=O)NCS)ccc1 + [H]	4.864
C-H	CSc1c[c]cc(C(=O)NCS)c1 + [H]	4.895
C-H	CSc1[c]ccc(C(=O)NCS)c1 + [H]	4.896

## CSc1cccc(C(=O)NC[N+](=O)[O-])c1

bond	radicals formed	enthalpy of homolysis (eV)
C-N	[CH2]NC(=O)c1cccc(SC)c1 + O=[N+][O-]	2.387
C-S	[CH3] + O=C(NC[N+](=O)[O-])c1cccc([S])c1	2.977
C-S	C[S] + O=C(NC[N+](=O)[O-])c1c[c]ccc1	3.786
C-H	CSc1cccc(C(=O)N[CH][N+](=O)[O-])c1 + [H]	3.791
C-H	[CH2]Sc1cccc(C(=O)NC[N+](=O)[O-])c1 + [H]	4.111
C-N	CSc1cccc(C([NH])=O)c1 + [CH2][N+](=O)[O-]	4.146
C-N	CSc1cccc([C]=O)c1 + [NH]C[N+](=O)[O-]	4.156
C-C	CSc1c[c]ccc1 + O=[C]NC[N+](=O)[O-]	4.521
N-H	CSc1cccc(C(=O)[N]C[N+](=O)[O-])c1 + [H]	4.760
C-H	CSc1cc[c]c(C(=O)NC[N+](=O)[O-])c1 + [H]	4.850
C-H	CSc1[c]c(C(=O)NC[N+](=O)[O-])ccc1 + [H]	4.869
C-H	CSc1c[c]cc(C(=O)NC[N+](=O)[O-])c1 + [H]	4.902
C-H	CSc1[c]ccc(C(=O)NC[N+](=O)[O-])c1 + [H]	4.902

## Cc1cccc(C(=O)NCC#N)c1

bond	radicals formed	enthalpy of homolysis (eV)
C-N	Cc1cccc(C([NH])=O)c1 + [CH2]C#N	3.626
C-H	Cc1cccc(C(=O)N[CH]C#N)c1 + [H]	3.645
C-H	[CH2]c1cccc(C(=O)NCC#N)c1 + [H]	3.905
C-N	Cc1cccc([C]=O)c1 + N#CC[NH]	4.160
C-C	Cc1c[c]ccc1 + N#CCN[C]=O	4.452
C-C	[CH3] + N#CCNC(=O)c1c[c]ccc1	4.504
N-H	Cc1cccc(C(=O)[N]CC#N)c1 + [H]	4.631
C-C	[CH2]NC(=O)c1cccc(C)c1 + [C]#N	4.758
C-H	Cc1[c]c(C(=O)NCC#N)ccc1 + [H]	4.801
C-H	Cc1cc[c]c(C(=O)NCC#N)c1 + [H]	4.817
C-H	Cc1[c]ccc(C(=O)NCC#N)c1 + [H]	4.889
C-H	Cc1c[c]cc(C(=O)NCC#N)c1 + [H]	4.896

## Cc1cccc(C(=O)NCC(C)(C)C)c1

bond	radicals formed	enthalpy of homolysis (eV)
C-C	[CH2]NC(=O)c1cccc(C)c1 + C[C](C)C	3.520
C-C	C[C](C)CNC(=O)c1cccc(C)c1 + [CH3]	3.832
C-H	[CH2]c1cccc(C(=O)NCC(C)(C)C)c1 + [H]	3.898
C-N	Cc1cccc(C([NH])=O)c1 + [CH2]C(C)(C)C	4.160
C-N	Cc1cccc([C]=O)c1 + CC(C)(C)C[NH]	4.170
C-H	Cc1cccc(C(=O)N[CH]C(C)(C)C)c1 + [H]	4.235
C-C	Cc1c[c]ccc1 + CC(C)(C)CN[C]=O	4.383
C-H	[CH2]C(C)(C)CNC(=O)c1cccc(C)c1 + [H]	4.428
C-C	[CH3] + CC(C)(C)CNC(=O)c1c[c]ccc1	4.485
N-H	Cc1cccc(C(=O)[N]CC(C)(C)C)c1 + [H]	4.577
C-H	Cc1[c]c(C(=O)NCC(C)(C)C)ccc1 + [H]	4.789
C-H	Cc1cc[c]c(C(=O)NCC(C)(C)C)c1 + [H]	4.805
C-H	Cc1c[c]cc(C(=O)NCC(C)(C)C)c1 + [H]	4.884
C-H	Cc1[c]ccc(C(=O)NCC(C)(C)C)c1 + [H]	4.886

## Cc1cccc(C(=O)NCC(N)=O)c1

bond	radicals formed	enthalpy of homolysis (eV)
C-C	[CH2]NC(=O)c1cccc(C)c1 + N[C]=O	3.567
C-H	Cc1cccc(C(=O)N[CH]C(N)=O)c1 + [H]	3.661
C-H	[CH2]c1cccc(C(=O)NCC(N)=O)c1 + [H]	3.902
C-N	Cc1cccc(C([NH])=O)c1 + [CH2]C(N)=O	4.029
C-N	Cc1cccc([C]=O)c1 + [NH]CC(N)=O	4.155
C-N	Cc1cccc(C(=O)NC[C]=O)c1 + [NH2]	4.404
C-C	Cc1c[c]ccc1 + NC(=O)CN[C]=O	4.449
C-C	[CH3] + NC(=O)CNC(=O)c1c[c]ccc1	4.500
N-H	Cc1cccc(C(=O)[N]CC(N)=O)c1 + [H]	4.641
C-H	Cc1[c]c(C(=O)NCC(N)=O)ccc1 + [H]	4.802
C-H	Cc1cc[c]c(C(=O)NCC(N)=O)c1 + [H]	4.821
C-H	Cc1[c]ccc(C(=O)NCC(N)=O)c1 + [H]	4.890
C-H	Cc1c[c]cc(C(=O)NCC(N)=O)c1 + [H]	4.895
N-H	Cc1cccc(C(=O)NCC([NH])=O)c1 + [H]	4.933